Calculated conformers (gas phase, atoms numbered as in the SMILES, hydrogens last, from a machine-learned potential, ±0.004 eV)

**C[Si](C)(C)[C@H]1C[C@H]1/C=C/OC(F)(F)F**

conformer: shape, energy above the lowest (eV)
- 1: C1-Si2-C5-C6 -133°; C6-C7-C8-C9 -150°; C8-C9-O10-C11 144°; C9-O10-C11-F12 -61°, 0.000
- 2: C1-Si2-C5-C6 -19°; C6-C7-C8-C9 -150°; C8-C9-O10-C11 155°; C9-O10-C11-F12 -179°, 0.002
- 3: C1-Si2-C5-C6 -9°; C6-C7-C8-C9 -24°; C8-C9-O10-C11 -175°; C9-O10-C11-F12 180°, 0.002
- 4: C1-Si2-C5-C6 -16°; C6-C7-C8-C9 -29°; C8-C9-O10-C11 -167°; C9-O10-C11-F12 59°, 0.002
- 5: C1-Si2-C5-C6 -140°; C6-C7-C8-C9 -26°; C8-C9-O10-C11 163°; C9-O10-C11-F12 180°, 0.009

**C[Si](C)(C)[C@H]1C[C@H]1/C=C\OC(F)(F)F**

- 1: C1-Si2-C5-C6 105°; C6-C7-C8-C9 -155°; C8-C9-O10-C11 -168°; C9-O10-C11-F12 180°, 0.000
- 2: C1-Si2-C5-C6 -136°; C6-C7-C8-C9 -30°; C8-C9-O10-C11 172°; C9-O10-C11-F12 60°, 0.058
- 3: C1-Si2-C5-C6 -15°; C6-C7-C8-C9 -35°; C8-C9-O10-C11 164°; C9-O10-C11-F12 -61°, 0.060

**C[Si](C)(C)[C@H]1C[C@@H]1/C=C/OC(F)(F)F**

- 1: C1-Si2-C5-C6 88°; C6-C7-C8-C9 -98°; C8-C9-O10-C11 -176°; C9-O10-C11-F12 60°, 0.000
- 2: C1-Si2-C5-C6 -29°; C6-C7-C8-C9 -95°; C8-C9-O10-C11 -163°; C9-O10-C11-F12 -180°, 0.001
- 3: C1-Si2-C5-C6 -148°; C6-C7-C8-C9 26°; C8-C9-O10-C11 -158°; C9-O10-C11-F12 -179°, 0.011
- 4: C1-Si2-C5-C6 83°; C6-C7-C8-C9 148°; C8-C9-O10-C11 -1°; C9-O10-C11-F12 -61°, 0.018
- 5: C1-Si2-C5-C6 -157°; C6-C7-C8-C9 28°; C8-C9-O10-C11 -1°; C9-O10-C11-F12 -61°, 0.063

**C[Si](C)(C)[C@H]1C[C@H]1/C=C\c1ccncc1**

- 1: C1-Si2-C5-C6 100°; C6-C7-C8-C9 -177°; C8-C9-C10-C11 152°, 0.000
- 2: C1-Si2-C5-C6 108°; C6-C7-C8-C9 -140°; C8-C9-C10-C11 -140°, 0.048
- 3: C1-Si2-C5-C6 -22°; C6-C7-C8-C9 -44°; C8-C9-C10-C11 -35°, 0.080
- 4: C1-Si2-C5-C6 -144°; C6-C7-C8-C9 -46°; C8-C9-C10-C11 -33°, 0.081
- 5: C1-Si2-C5-C6 -25°; C6-C7-C8-C9 -42°; C8-C9-C10-C11 145°, 0.083

**C[Si](C)(C)[C@H]1C[C@@H]1/C=C/c1ccncc1**

- 1: C1-Si2-C5-C6 90°; C6-C7-C8-C9 149°; C8-C9-C10-C11 -177°, 0.000
- 2: C1-Si2-C5-C6 88°; C6-C7-C8-C9 18°; C8-C9-C10-C11 -165°, 0.076
- 3: C1-Si2-C5-C6 -42°; C6-C7-C8-C9 11°; C8-C9-C10-C11 -1°, 0.081
- 4: C1-Si2-C5-C6 83°; C6-C7-C8-C9 12°; C8-C9-C10-C11 167°, 0.083

**C[Si](C)(C)[C@H]1C[C@@H]1/C=C\c1ccncc1**

- 1: C1-Si2-C5-C6 75°; C6-C7-C8-C9 159°; C8-C9-C10-C11 39°, 0.000
- 2: C1-Si2-C5-C6 -146°; C6-C7-C8-C9 144°; C8-C9-C10-C11 -42°, 0.018
- 3: C1-Si2-C5-C6 61°; C6-C7-C8-C9 -144°; C8-C9-C10-C11 138°, 0.114